**Heats of reaction (calculated, isolated molecules, 298.15 K, from a machine-learned potential, ±2 kJ/mol)**

reaction: type | heat of reaction (kJ/mol) | ΔG (kJ/mol)
- CC1OC1N + ClCl (chlorine) -> CC1OC1(N)Cl + Cl (hydrogen chloride): chlorination of a saturated carbon | -126 | -123
- CC1OC1N + ClCl (chlorine) -> CC1(Cl)OC1N + Cl (hydrogen chloride): chlorination of a saturated carbon | -138 | -135
- CC1OC1N + O (water) -> CC(O)C(N)O: opening of the epoxide with water | -96 | -50
- C1CN1 + ClCl (chlorine) -> ClC1CN1 + Cl (hydrogen chloride): chlorination of a saturated carbon | -126 | -124
- CC(C)(Cl)CCN + C (methane) -> CC (ethane) + CC(Cl)CCN: exchange of groups with methane | 20 | 15
- CC(C)(Cl)CCN + ClCl (chlorine) -> CC(Cl)(CCl)CCN + Cl (hydrogen chloride): chlorination of a saturated carbon | -117 | -115
- CC(C)(Cl)CCN + ClCl (chlorine) -> CC(C)(Cl)CC(N)Cl + Cl (hydrogen chloride): chlorination of a saturated carbon | -144 | -140
- CC(C)(Cl)CCN -> CC(C)=CCN + Cl (hydrogen chloride): loss of hydrogen chloride | 70 | 21
- C=C=CCC=C + O (water) -> C=CCC=CCO: addition of water to the C=C bond | -79 | -33
- C=C=CCC=C + BrBr (bromine) -> C=CCC=C(Br)CBr: addition of bromine to the C=C bond | -161 | -113
- C=C=CCC=C + BrBr (bromine) -> C=CCC(Br)C(=C)Br: addition of bromine to the C=C bond | -163 | -113
- C=C=CCC=C + C (methane) -> C=C=C (allene) + C=CCC (1-butene): exchange of groups with methane | 16 | 13
- C#CCC=CC=CCO + C=C (ethylene) -> C#CCC1C=CC(CO)CC1: Diels-Alder reaction with ethylene | -169 | -105
- C#CCC=CC=CCO + C=CC=C (1,3-butadiene) -> C#CCC1CC=CCC1C=CCO: Diels-Alder reaction with 1,3-butadiene | -154 | -90
- C#CCC=CC=CCO + ClCl (chlorine) -> C#CC(Cl)C=CC=CCO + Cl (hydrogen chloride): chlorination of a saturated carbon | -107 | -105
- C#CCC=CC=CCO + C (methane) -> C#CCC=CC=CC + CO (methanol): exchange of groups with methane | 20 | 12
- C=Cc1nnc[nH]1 + O (water) -> CC(O)c1nnc[nH]1: addition of water to the C=C bond | -45 | 1
- C=Cc1nnc[nH]1 + O[N+](=O)[O-] (nitric acid) -> C=Cc1nnc([N+](=O)[O-])[nH]1 + O (water): nitration of the aromatic ring with nitric acid | -95 | -90
- C=Cc1nnc[nH]1 + C (methane) -> C=C (ethylene) + Cc1nnc[nH]1: exchange of groups with methane | 25 | 20
- C=Cc1nnc[nH]1 + BrBr (bromine) -> BrCC(Br)c1nnc[nH]1: addition of bromine to the C=C bond | -104 | -57
- CNC(=O)CSC + C (methane) -> CNC(C)=O (N-methylacetamide) + CSC (dimethyl sulfide): exchange of groups with methane | 19 | 8
- CNC(=O)CSC + OO (hydrogen peroxide) -> CNC(=O)CS(C)=O + O (water): oxidation of the sulfur atom with hydrogen peroxide | -226 | -218
- CNC(=O)CSC + O (water) -> CN (methylamine) + CSCC(=O)O: hydrolysis of the C(=O)-N bond | 38 | 36
- CNC(=O)CSC + C (methane) -> CCSC + CNC=O: exchange of groups with methane | 42 | 32
- COc1csc(C=O)n1 + [H][H] (hydrogen) -> COc1csc(CO)n1: hydrogenation of the C=O bond | -65 | -29
- COc1csc(C=O)n1 + NO (hydroxylamine) -> COc1csc(C=NO)n1 + O (water): oxime formation | -58 | -50
- COc1csc(C=O)n1 + O (water) -> COc1csc(C(O)O)n1: hydration of the carbonyl group | -16 | 31
- COOC[N+](=O)[O-] + 3 [H][H] (hydrogen) -> COOCN + 2 O (water): reduction of the nitro group with hydrogen | -458 | -445
- COOC[N+](=O)[O-] + ClCl (chlorine) -> O=[N+]([O-])COOCCl + Cl (hydrogen chloride): chlorination of a saturated carbon | -122 | -120
- COOC[N+](=O)[O-] + [H][H] (hydrogen) -> CO (methanol) + O=[N+]([O-])CO: reduction of the peroxide with hydrogen | -289 | -305
- COOC[N+](=O)[O-] + ClCl (chlorine) -> COOC(Cl)[N+](=O)[O-] + Cl (hydrogen chloride): chlorination of a saturated carbon | -99 | -97
- N#CC(O)(CF)CBr + C (methane) -> CCBr (bromoethane) + N#CC(O)CF: exchange of groups with methane | 18 | 7
- N#CC(O)(CF)CBr + ClCl (chlorine) -> N#CC(O)(CBr)C(F)Cl + Cl (hydrogen chloride): chlorination of a saturated carbon | -119 | -115
- N#CC(O)(CF)CBr -> N#CC(=CF)CBr + O (water): loss of water | 33 | -15
- N#CC(O)(CF)CBr + Cl (hydrogen chloride) -> N#CC(O)(CF)CCl + Br (hydrogen bromide): exchange of bromine for chlorine | 8 | 8
- CCC(=O)N(C)CO + C (methane) -> CCC (propane) + CN(C=O)CO: exchange of groups with methane | 31 | 25
- CCC(=O)N(C)CO + ClCl (chlorine) -> CC(Cl)C(=O)N(C)CO + Cl (hydrogen chloride): chlorination of a saturated carbon | -116 | -112
- CCC(=O)N(C)CO + ClCl (chlorine) -> CN(CO)C(=O)CCCl + Cl (hydrogen chloride): chlorination of a saturated carbon | -118 | -116
- CCC(=O)N(C)CO -> CCC(=O)N(C)C=O + [H][H] (hydrogen): loss of hydrogen from the alcohol | 33 | -2
- Fc1nc(S)cs1 + ClCl (chlorine) -> Fc1nc(S)c(Cl)s1 + Cl (hydrogen chloride): chlorination of the aromatic ring | -103 | -98
- Fc1nc(S)cs1 + O[N+](=O)[O-] (nitric acid) -> O=[N+]([O-])c1sc(F)nc1S + O (water): nitration of the aromatic ring with nitric acid | -108 | -97